Calculated bonds broken and formed (gas phase, 298.15 K, bond dissociation enthalpies in kJ/mol, from a machine-learned potential, ±2 kJ/mol)

C#CN1CC(O)CC1=O + hydrogen bromide, Br → bromoacetylene, C#CBr + O=C1CC(O)CN1; broken C-N in C#CN1CC(O)CC1=O 516.2, Br-H in hydrogen bromide, Br 364.7; formed C-Br in bromoacetylene, C#CBr 398.6, N-H in O=C1CC(O)CN1 453.6; ΔH 880.9 - 852.2 = 28.7 kJ/mol